Bond strengths, computed (gas phase, 298.15 K, some bonds left out, from a machine-learned potential, ±0.5 kcal/mol)

**CC1CNC1[N+](=O)[O-]**

bond: radicals formed | bond dissociation enthalpy (kcal/mol)
C-C: methyl radical, [CH3] + O=[N+]([O-])C1[CH]CN1 | 93.4
C-H: [CH2]C1CNC1[N+](=O)[O-] + hydrogen atom, [H] | 101.4
C-H: C[C]1CNC1[N+](=O)[O-] + hydrogen atom, [H] | 99.4
C-H: CC1[CH]NC1[N+](=O)[O-] + hydrogen atom, [H] | 97.1
N-H: CC1C[N]C1[N+](=O)[O-] + hydrogen atom, [H] | 100.7
C-H: CC1CN[C]1[N+](=O)[O-] + hydrogen atom, [H] | 87.0
C-N: CC1[CH]NC1 + O=[N+][O-] | 61.7

**CC1CNC2NCCC12**

C-C: methyl radical, [CH3] + [CH]1CNC2NCCC12 | 89.4
C-H: [CH2]C1CNC2NCCC12 + hydrogen atom, [H] | 102.9
C-H: C[C]1CNC2NCCC12 + hydrogen atom, [H] | 96.8
C-H: CC1[CH]NC2NCCC12 + hydrogen atom, [H] | 94.4
N-H: CC1C[N]C2NCCC12 + hydrogen atom, [H] | 94.7
C-H: CC1CN[C]2NCCC21 + hydrogen atom, [H] | 93.3
N-H: CC1CNC2[N]CCC12 + hydrogen atom, [H] | 95.9
C-H: CC1CNC2N[CH]CC12 + hydrogen atom, [H] | 93.2
C-H: CC1CNC2NC[CH]C12 + hydrogen atom, [H] | 98.6
C-H: CC1CNC2NCC[C]12 + hydrogen atom, [H] | 101.1

**CC1CNCC(Cl)C1**

C-C: methyl radical, [CH3] + ClC1C[CH]CNC1 | 90.1
C-Cl: CC1C[CH]CNC1 + chlorine atom, [Cl] | 86.9
C-H: [CH2]C1CNCC(Cl)C1 + hydrogen atom, [H] | 101.8
C-H: C[C]1CNCC(Cl)C1 + hydrogen atom, [H] | 98.0
C-H: CC1[CH]NCC(Cl)C1 + hydrogen atom, [H] | 94.1
N-H: CC1C[N]CC(Cl)C1 + hydrogen atom, [H] | 96.0
C-H: CC1CN[CH]C(Cl)C1 + hydrogen atom, [H] | 93.0
C-H: CC1CNC[C](Cl)C1 + hydrogen atom, [H] | 97.4
C-H: CC1[CH]C(Cl)CNC1 + hydrogen atom, [H] | 98.2

**CC1CNCC2CCC12**

C-C: methyl radical, [CH3] + [CH]1CNCC2CCC12 | 88.3
C-H: [CH2]C1CNCC2CCC12 + hydrogen atom, [H] | 101.7
C-H: C[C]1CNCC2CCC12 + hydrogen atom, [H] | 96.2
C-H: CC1[CH]NCC2CCC12 + hydrogen atom, [H] | 92.0
N-H: CC1C[N]CC2CCC12 + hydrogen atom, [H] | 94.9
C-H: CC1CN[CH]C2CCC12 + hydrogen atom, [H] | 90.0
C-H: CC1CNC[C]2CCC21 + hydrogen atom, [H] | 101.3
C-H: CC1CNCC2[CH]CC12 + hydrogen atom, [H] | 101.2
C-H: CC1CNCC2C[CH]C12 + hydrogen atom, [H] | 101.5
C-H: CC1CNCC2CC[C]12 + hydrogen atom, [H] | 98.6

**CC1CNCS1**

C-C: methyl radical, [CH3] + [CH]1CNCS1 | 81.6
C-H: [CH2]C1CNCS1 + hydrogen atom, [H] | 100.5
C-H: C[C]1CNCS1 + hydrogen atom, [H] | 91.0
C-H: CC1[CH]NCS1 + hydrogen atom, [H] | 95.0
N-H: CC1C[N]CS1 + hydrogen atom, [H] | 94.1
C-H: CC1CN[CH]S1 + hydrogen atom, [H] | 90.5

**CC1CNCSC1**

C-C: methyl radical, [CH3] + [CH]1CNCSC1 | 89.0
C-H: [CH2]C1CNCSC1 + hydrogen atom, [H] | 101.8
C-H: C[C]1CNCSC1 + hydrogen atom, [H] | 97.0
N-H: CC1C[N]CSC1 + hydrogen atom, [H] | 95.6
C-H: CC1CN[CH]SC1 + hydrogen atom, [H] | 90.6
C-H: CC1[CH]SCNC1 + hydrogen atom, [H] | 93.5